A relaxed molecule: calculated positions (bohr); atoms in no particular order

atom x y z
C1 2.756 -5.173 0.117
C2 2.263 -2.367 0.032
C3 3.716 -0.925 2.060
C4 6.109 2.380 -1.053
O5 -0.419 -2.037 0.454
H6 -5.053 -1.321 -0.736
H7 -4.482 -0.023 2.233
O8 -0.150 1.865 -1.201
H9 4.765 -5.499 -0.174
S10 6.909 -0.091 1.128
H11 2.785 0.849 2.539
H12 4.839 1.684 -2.508
H13 -4.485 4.327 0.345
C14 -8.225 2.776 -0.129
H15 3.900 -2.068 3.764
H16 -8.622 2.539 1.880
C17 -1.394 0.190 -0.279
H18 2.700 -1.613 -1.831
C19 -5.395 2.758 -0.631
H20 7.890 2.986 -1.880
H21 -9.079 4.545 -0.736
H22 1.688 -6.132 -1.356
O23 7.931 -2.219 -0.393
H24 -9.165 1.243 -1.137
H25 -5.023 3.041 -2.638
C26 -4.190 0.294 0.213
H27 2.196 -5.940 1.942
H28 5.235 3.930 -0.022

Bonds of each atom but hydrogen, with their lengths:
C1: C2 2.850, H9 2.056, H22 2.057, H27 2.057
C2: C1 2.850, C3 2.882, O5 2.735, H18 2.057
C3: C2 2.882, S10 3.429, H11 2.060, H15 2.060
C4: S10 3.392, H12 2.053, H20 2.055, H28 2.057
O5: C2 2.735, C17 2.539
O8: C17 2.281
S10: C3 3.429, C4 3.392, O23 2.808
C14: H16 2.062, C19 2.874, H21 2.056, H24 2.061
C17: O5 2.539, O8 2.281, C26 2.841
C19: H13 2.060, C14 2.874, H25 2.061, C26 2.870
O23: S10 2.808
C26: H6 2.062, H7 2.065, C17 2.841, C19 2.870

Double bonds: O8=C17, S10=O23

C2 [C@H]: H18, C1, C3 anticlockwise seen from O5

SMILES: CCCC(=O)O[C@H](C)C[S@](C)=O

Atoms in the order of the SMILES: C14, C19, C26, C17, O8, O5, C2, C1, C3, S10, C4, O23